Bond lengths and angles, computed (isolated molecules, atoms numbered as in the SMILES, hydrogens last)

C1C[C@H]2CSCC[C@H]2[C@H](NC2CC2)CO1:

bond: length (Å)
C1-C2: 1.516
C2-C3: 1.527
C3-C4: 1.531
C4-S5: 1.808
S5-C6: 1.806
C6-C7: 1.522
C7-C8: 1.529
C8-C9: 1.535
C9-N10: 1.467
N10-C11: 1.437
C11-C12: 1.502
C12-C13: 1.505
C9-C14: 1.533
C14-O15: 1.411
O15-C1: 1.420
C8-C3: 1.541
C13-C11: 1.497
C1-H16: 1.092
C1-H17: 1.090
C2-H18: 1.091
C2-H19: 1.095
C3-H20: 1.094
C4-H21: 1.092
C4-H22: 1.090
C6-H23: 1.093
C6-H24: 1.089
C7-H25: 1.095
C7-H26: 1.090
C8-H27: 1.101
C9-H28: 1.103
N10-H29: 1.014
C11-H30: 1.089
C12-H31: 1.079
C12-H32: 1.079
C13-H33: 1.079
C13-H34: 1.079
C14-H35: 1.090
C14-H36: 1.094

angle: value (degrees)
C2-C1-O15: 110.3
C1-C2-C3: 115.0
C2-C3-C4: 110.8
C2-C3-C8: 116.4
C4-C3-C8: 109.3
C3-C4-S5: 114.0
C4-S5-C6: 97.4
S5-C6-C7: 112.5
C6-C7-C8: 111.9
C7-C8-C9: 111.4
C7-C8-C3: 113.4
C9-C8-C3: 114.8
C8-C9-N10: 109.9
C8-C9-C14: 114.8

C1C[C@H]2CSCC[C@H]2SCN1:

bond: length (Å)
C1-C2: 1.536
C2-C3: 1.537
C3-C4: 1.526
C4-S5: 1.803
S5-C6: 1.805
C6-C7: 1.519
C7-C8: 1.529
C8-S9: 1.823
S9-C10: 1.837
C10-N11: 1.432
N11-C1: 1.459
C8-C3: 1.532
C1-H12: 1.093
C1-H13: 1.090
C2-H14: 1.093
C2-H15: 1.094
C3-H16: 1.096
C4-H17: 1.090
C4-H18: 1.093
C6-H19: 1.092
C6-H20: 1.089
C7-H21: 1.091
C7-H22: 1.093
C8-H23: 1.092
C10-H24: 1.088
C10-H25: 1.090
N11-H26: 1.012

angle: value (degrees)
C2-C1-N11: 116.1
C1-C2-C3: 118.3
C2-C3-C4: 107.7
C2-C3-C8: 113.9
C4-C3-C8: 112.2
C3-C4-S5: 114.4
C4-S5-C6: 96.6
S5-C6-C7: 111.4
C6-C7-C8: 113.7
C7-C8-S9: 110.7
C7-C8-C3: 113.1
S9-C8-C3: 112.6
C8-S9-C10: 97.5
S9-C10-N11: 118.5

C1C[C@H]2CSCCN[C@H]2[C@H]2CC[C@H]2CN1:

bond: length (Å)
C1-C2: 1.529
C2-C3: 1.533
C3-C4: 1.531
C4-S5: 1.810
S5-C6: 1.808
C6-C7: 1.519
C7-N8: 1.459
N8-C9: 1.471
C9-C10: 1.541
C10-C11: 1.549
C11-C12: 1.545
C12-C13: 1.550
C13-C14: 1.527
C14-N15: 1.455
N15-C1: 1.455
C9-C3: 1.534
C13-C10: 1.565
C1-H16: 1.092
C1-H17: 1.093
C2-H18: 1.093
C2-H19: 1.091
C3-H20: 1.096
C4-H21: 1.091
C4-H22: 1.090
C6-H23: 1.090
C6-H24: 1.091
C7-H25: 1.099
C7-H26: 1.092
N8-H27: 1.009
C9-H28: 1.096
C10-H29: 1.096
C11-H30: 1.089
C11-H31: 1.089
C12-H32: 1.089
C12-H33: 1.088
C13-H34: 1.092
C14-H35: 1.092
C14-H36: 1.095
N15-H37: 1.010

angle: value (degrees)
C2-C1-N15: 115.8
C1-C2-C3: 111.9
C2-C3-C4: 108.6
C2-C3-C9: 116.0
C4-C3-C9: 111.2
C3-C4-S5: 116.8
C4-S5-C6: 98.7
S5-C6-C7: 115.2
C6-C7-N8: 112.8
C7-N8-C9: 114.2
N8-C9-C10: 108.3
N8-C9-C3: 111.5
C10-C9-C3: 119.4
C9-C10-C11: 124.3

C1C[C@H]2CSCCN[C@H]2[C@@H]2CC[C@H]2CN1:

bond: length (Å)
C1-C2: 1.534
C2-C3: 1.530
C3-C4: 1.535
C4-S5: 1.809
S5-C6: 1.809
C6-C7: 1.519
C7-N8: 1.460
N8-C9: 1.470
C9-C10: 1.514
C10-C11: 1.549
C11-C12: 1.544
C12-C13: 1.545
C13-C14: 1.513
C14-N15: 1.458
N15-C1: 1.465
C9-C3: 1.532
C13-C10: 1.549
C1-H16: 1.094
C1-H17: 1.091
C2-H18: 1.094
C2-H19: 1.094
C3-H20: 1.093
C4-H21: 1.090
C4-H22: 1.091
C6-H23: 1.091
C6-H24: 1.091
C7-H25: 1.099
C7-H26: 1.092
N8-H27: 1.011
C9-H28: 1.098
C10-H29: 1.094
C11-H30: 1.088
C11-H31: 1.090
C12-H32: 1.091
C12-H33: 1.088
C13-H34: 1.093
C14-H35: 1.102
C14-H36: 1.092
N15-H37: 1.008

angle: value (degrees)
C2-C1-N15: 114.5
C1-C2-C3: 118.2
C2-C3-C4: 106.0
C2-C3-C9: 116.6
C4-C3-C9: 111.4
C3-C4-S5: 117.5
C4-S5-C6: 98.9
S5-C6-C7: 115.5
C6-C7-N8: 112.7
C7-N8-C9: 113.8
N8-C9-C10: 110.5
N8-C9-C3: 112.3
C10-C9-C3: 113.9
C9-C10-C11: 117.5

C1C[C@H]2CSCCN[C@@H]2[C@H]2CC[C@H]2CN1:

bond: length (Å)
C1-C2: 1.528
C2-C3: 1.530
C3-C4: 1.531
C4-S5: 1.812
S5-C6: 1.801
C6-C7: 1.518
C7-N8: 1.460
N8-C9: 1.464
C9-C10: 1.517
C10-C11: 1.545
C11-C12: 1.544
C12-C13: 1.550
C13-C14: 1.525
C14-N15: 1.452
N15-C1: 1.454
C9-C3: 1.551
C13-C10: 1.554
C1-H16: 1.091
C1-H17: 1.093
C2-H18: 1.095
C2-H19: 1.093
C3-H20: 1.097
C4-H21: 1.089
C4-H22: 1.091
C6-H23: 1.091
C6-H24: 1.090
C7-H25: 1.092
C7-H26: 1.097
N8-H27: 1.010
C9-H28: 1.099
C10-H29: 1.095
C11-H30: 1.091
C11-H31: 1.089
C12-H32: 1.088
C12-H33: 1.089
C13-H34: 1.092
C14-H35: 1.095
C14-H36: 1.093
N15-H37: 1.010

angle: value (degrees)
C2-C1-N15: 117.8
C1-C2-C3: 117.5
C2-C3-C4: 110.3
C2-C3-C9: 113.6
C4-C3-C9: 114.8
C3-C4-S5: 116.8
C4-S5-C6: 101.1
S5-C6-C7: 114.4
C6-C7-N8: 111.8
C7-N8-C9: 116.4
N8-C9-C10: 106.2
N8-C9-C3: 114.3
C10-C9-C3: 109.2
C9-C10-C11: 120.0

C1C[C@H]2CSCCN[C@@H]2[C@H]2CC[C@@H]2CN1:

bond: length (Å)
C1-C2: 1.526
C2-C3: 1.531
C3-C4: 1.528
C4-S5: 1.813
S5-C6: 1.803
C6-C7: 1.517
C7-N8: 1.460
N8-C9: 1.471
C9-C10: 1.528
C10-C11: 1.551
C11-C12: 1.543
C12-C13: 1.541
C13-C14: 1.513
C14-N15: 1.458
N15-C1: 1.464
C9-C3: 1.550
C13-C10: 1.546
C1-H16: 1.093
C1-H17: 1.089
C2-H18: 1.094
C2-H19: 1.094
C3-H20: 1.094
C4-H21: 1.091
C4-H22: 1.088
C6-H23: 1.091
C6-H24: 1.091
C7-H25: 1.093
C7-H26: 1.099
N8-H27: 1.008
C9-H28: 1.102
C10-H29: 1.094
C11-H30: 1.092
C11-H31: 1.089
C12-H32: 1.090
C12-H33: 1.087
C13-H34: 1.092
C14-H35: 1.092
C14-H36: 1.101
N15-H37: 1.008

angle: value (degrees)
C2-C1-N15: 112.1
C1-C2-C3: 116.8
C2-C3-C4: 108.2
C2-C3-C9: 114.8
C4-C3-C9: 113.3
C3-C4-S5: 115.5
C4-S5-C6: 98.9
S5-C6-C7: 114.2
C6-C7-N8: 113.0
C7-N8-C9: 115.6
N8-C9-C10: 107.4
N8-C9-C3: 111.9
C10-C9-C3: 111.9
C9-C10-C11: 118.8